## Deprotonation enthalpies of N#Cc1ccccc1N (computed, isolated molecules, 298.15 K, ±0.5 kcal/mol)

| ion formed | atom | deprotonation enthalpy (kcal/mol) |
| --- | --- | --- |
| N#Cc1ccccc1[NH-] | N | 351.4 |